## Computed reaction energies (isolated molecules, 298.15 K, ±0.8 kcal/mol)

reaction: ΔH (kcal/mol)
N#Cc1ccc(P(=O)(O)O)o1 + O[N+](=O)[O-] (nitric acid) → N#Cc1oc(P(=O)(O)O)cc1[N+](=O)[O-] + O (water): -20.3
N#Cc1ccc(P(=O)(O)O)o1 + ClCl (chlorine) → N#Cc1oc(P(=O)(O)O)cc1Cl + Cl (hydrogen chloride): -24.3
N#Cc1ccc(P(=O)(O)O)o1 + ClCl (chlorine) → N#Cc1cc(Cl)c(P(=O)(O)O)o1 + Cl (hydrogen chloride): -21.8
N#Cc1ccc(P(=O)(O)O)o1 + O[N+](=O)[O-] (nitric acid) → N#Cc1cc([N+](=O)[O-])c(P(=O)(O)O)o1 + O (water): -23.3